# Reaction energies (calculated, gas phase, 298.15 K, ±0.6 kcal/mol)

| reaction | type | ΔH (kcal/mol) | ΔG (kcal/mol) |
| --- | --- | --- | --- |
| CSc1cc(Br)on1 + ClCl (chlorine) = CSc1noc(Br)c1Cl + Cl (hydrogen chloride) | chlorination of the aromatic ring | -24.4 | -24.0 |
| CSc1cc(C#N)no1 + ClCl (chlorine) = N#Cc1cc(SCCl)on1 + Cl (hydrogen chloride) | chlorination of a saturated carbon | -24.8 | -24.1 |